Heats of reaction (computed, isolated molecules, 298.15 K, ±0.019 to 0.04 eV)

| reaction | reaction enthalpy (eV) | Gibbs energy of reaction (eV) |
| --- | --- | --- |
| O=C(Cc1ccc(OCCl)cc1)ON=CCO + Cl ⇌ COc1ccc(CC(=O)ON=CCO)cc1 + ClCl | 1.291 | 1.253 |
| COc1ccc(C(Cl)C(=O)ON=CCO)cc1 + Cl ⇌ COc1ccc(CC(=O)ON=CCO)cc1 + ClCl | 1.096 | 1.100 |
| CC(=O)ON=CCO + COc1ccc(C)cc1 ⇌ COc1ccc(CC(=O)ON=CCO)cc1 + C | -0.080 | 0.131 |
| C=NOC(=O)Cc1ccc(OC)cc1 + CCO ⇌ COc1ccc(CC(=O)ON=CCO)cc1 + C | -0.304 | -0.185 |
| CC1CC(C)C(=O)O1 + CN ⇌ CC1CC(CN)OC1=O + C | -0.226 | -0.138 |
| CC1(Cl)CC(CN)OC1=O + Cl ⇌ CC1CC(CN)OC1=O + ClCl | 1.245 | 1.209 |
| CC1C(=O)OC(CN)C1Cl + Cl ⇌ CC1CC(CN)OC1=O + ClCl | 1.305 | 1.281 |
| CCCCC(C)=O + CCN ⇌ CC(=O)CCCCCN + C | -0.148 | -0.020 |
| CC(CCCCCN)=NO + O ⇌ CC(=O)CCCCCN + NO | 0.418 | 0.393 |
| NCCCCCC(=O)CCl + Cl ⇌ CC(=O)CCCCCN + ClCl | 1.045 | 1.071 |
| CC(=O)CC(Cl)CCCN + Cl ⇌ CC(=O)CCCCCN + ClCl | 1.337 | 1.320 |
| C#Cc1csc([N+](=O)[O-])c1N + O ⇌ C#Cc1cscc1N + O[N+](=O)[O-] | 1.414 | 1.350 |
| C#Cc1c(N)csc1Cl + Cl ⇌ C#Cc1cscc1N + ClCl | 1.093 | 1.078 |
| C#Cc1csc(Cl)c1N + Cl ⇌ C#Cc1cscc1N + ClCl | 1.147 | 1.130 |
| C#C + Cc1cscc1N ⇌ C#Cc1cscc1N + C | -0.388 | -0.380 |
| CC(C)(C)c1cc2[nH]cc(Cl)c2cc1[N+](=O)[O-] + O ⇌ CC(C)(C)c1ccc2c(Cl)c[nH]c2c1 + O[N+](=O)[O-] | 1.017 | 0.944 |
| CC(C)(C)c1ccc2c(Cl)c[nH]c2c1Cl + Cl ⇌ CC(C)(C)c1ccc2c(Cl)c[nH]c2c1 + ClCl | 1.163 | 1.125 |
| CC(C)(CCl)c1ccc2c(Cl)c[nH]c2c1 + Cl ⇌ CC(C)(C)c1ccc2c(Cl)c[nH]c2c1 + ClCl | 1.244 | 1.211 |
| CC(C)(C)c1cc(Cl)c2c(Cl)c[nH]c2c1 + Cl ⇌ CC(C)(C)c1ccc2c(Cl)c[nH]c2c1 + ClCl | 1.208 | 1.181 |
| COC(Cl)NS(=O)(=O)c1cccc(Br)c1 + Cl ⇌ COCNS(=O)(=O)c1cccc(Br)c1 + ClCl | 1.327 | 1.293 |
| COCNS(=O)(=O)c1cccc(Cl)c1 + Br ⇌ COCNS(=O)(=O)c1cccc(Br)c1 + Cl | -0.074 | -0.058 |
| COCNS(=O)(=O)c1cc(Br)cc([N+](=O)[O-])c1 + O ⇌ COCNS(=O)(=O)c1cccc(Br)c1 + O[N+](=O)[O-] | 1.180 | 1.112 |
| COCNS(=O)(=O)c1cc(Cl)cc(Br)c1 + Cl ⇌ COCNS(=O)(=O)c1cccc(Br)c1 + ClCl | 1.214 | 1.186 |
| CS(=O)(=O)C(N)C(=O)OCS(=O)(=O)CCl + Cl ⇌ CS(=O)(=O)COC(=O)C(N)S(C)(=O)=O + ClCl | 0.864 | 0.852 |
| CS(=O)(=O)COC(=O)C(N)S(=O)(=O)CCl + Cl ⇌ CS(=O)(=O)COC(=O)C(N)S(C)(=O)=O + ClCl | 0.926 | 0.904 |
| CC(=O)OCS(C)(=O)=O + CS(=O)(=O)CN ⇌ CS(=O)(=O)COC(=O)C(N)S(C)(=O)=O + C | -0.133 | 0.046 |
| CS(=O)(=O)C(N)C(=O)O + CS(=O)(=O)CO ⇌ CS(=O)(=O)COC(=O)C(N)S(C)(=O)=O + O | -0.088 | 0.013 |
| CBr + CCCC ⇌ CCCCBr + C | -0.197 | -0.161 |
| CCCCN + Br ⇌ CCCCBr + N | -0.267 | -0.286 |
| CCBr + CCC ⇌ CCCCBr + C | -0.125 | -0.062 |
| ClCCCCBr + Cl ⇌ CCCCBr + ClCl | 1.267 | 1.221 |
| Cc1cc2ccc(O)cc2o1 + Cc1ccccc1 ⇌ Oc1ccc2cc(Cc3ccccc3)oc2c1 + C | -0.106 | 0.040 |
| Oc1cc(Cl)c2cc(Cc3ccccc3)oc2c1 + Cl ⇌ Oc1ccc2cc(Cc3ccccc3)oc2c1 + ClCl | 1.280 | 1.251 |
| Oc1cc2oc(Cc3ccccc3)cc2cc1Cl + Cl ⇌ Oc1ccc2cc(Cc3ccccc3)oc2c1 + ClCl | 1.319 | 1.284 |
| Oc1ccc2cc(C(Cl)c3ccccc3)oc2c1 + Cl ⇌ Oc1ccc2cc(Cc3ccccc3)oc2c1 + ClCl | 1.134 | 1.104 |
| COC(=O)c1cc(C(N)=O)cc(C(O)O)c1 ⇌ COC(=O)c1cc(C=O)cc(C(N)=O)c1 + O | 0.171 | -0.327 |
| COC(=O)c1cc(C=O)c(Cl)c(C(N)=O)c1 + Cl ⇌ COC(=O)c1cc(C=O)cc(C(N)=O)c1 + ClCl | 0.985 | 0.965 |
| COC(=O)c1cc(C(N)=O)cc(C(=O)O)c1 + O ⇌ COC(=O)c1cc(C=O)cc(C(N)=O)c1 + OO | 3.770 | 3.706 |
| COC(=O)c1cc(C(N)=O)cc(C=O)c1Cl + Cl ⇌ COC(=O)c1cc(C=O)cc(C(N)=O)c1 + ClCl | 0.938 | 0.915 |
| C#C + CC1CCCC(S)O1 ⇌ C#CC1CCCC(S)O1 + C | -0.092 | -0.098 |
| C=CC1CCCC(S)O1 ⇌ C#CC1CCCC(S)O1 + [H][H] | 1.853 | 1.468 |
| C#CC1CC(Cl)CC(S)O1 + Cl ⇌ C#CC1CCCC(S)O1 + ClCl | 1.311 | 1.287 |
| C#CC1(Cl)CCCC(S)O1 + Cl ⇌ C#CC1CCCC(S)O1 + ClCl | 1.320 | 1.289 |
| NC1CCC2C(Cl)CCOC12 + Cl ⇌ NC1CCC2CCCOC12 + ClCl | 1.337 | 1.331 |
| NC1(Cl)CCC2CCCOC21 + Cl ⇌ NC1CCC2CCCOC12 + ClCl | 1.503 | 1.475 |